**Heats of reaction (calculated, gas phase, 298.15 K, ±0.03 eV)**

reaction	heat of reaction (eV)	Gibbs energy of reaction (eV)
Cc1ccc(C)[nH]1 + nitric acid, O[N+](=O)[O-] → Cc1cc([N+](=O)[O-])c(C)[nH]1 + water, O	-1.433	-1.386
Cc1ccc(C)[nH]1 + chlorine, ClCl → Cc1ccc(CCl)[nH]1 + hydrogen chloride, Cl	-1.221	-1.219
c1cc2c(s1)CCCN2 + chlorine, ClCl → Clc1csc2c1NCCC2 + hydrogen chloride, Cl	-1.271	-1.253
c1cc2c(s1)CCCN2 + nitric acid, O[N+](=O)[O-] → O=[N+]([O-])c1csc2c1NCCC2 + water, O	-1.383	-1.319
c1cc2c(s1)CCCN2 + chlorine, ClCl → ClC1CCNc2ccsc21 + hydrogen chloride, Cl	-1.374	-1.350
c1cc2c(s1)CCCN2 + nitric acid, O[N+](=O)[O-] → O=[N+]([O-])c1cc2c(s1)CCCN2 + water, O	-1.211	-1.155
C1CC2SCNC2CN1 + chlorine, ClCl → ClC1CC2SCNC2CN1 + hydrogen chloride, Cl	-1.456	-1.435
C1CC2SCNC2CN1 + chlorine, ClCl → ClC12CCNCC1NCS2 + hydrogen chloride, Cl	-1.346	-1.305
C1CC2SCNC2CN1 + hydrogen peroxide, OO → O=S1CNC2CNCCC21 + water, O	-2.122	-2.069